Calculated enthalpies of isomers (isolated molecules, 298.15 K)

C16H21ClOS (±1.2 kJ/mol)

isomer: enthalpy above the lowest of these (kJ/mol)
C[C@]12CC[C@H](Oc3ccccc3)C[C@@H]1CS[C@H](Cl)C2: 2.4
C[C@]12CC[C@H](Oc3ccccc3)C[C@H]1CS[C@@H](Cl)C2: 6.0
C[C@]12CC[C@H](Oc3ccccc3)C[C@H]1CS[C@H](Cl)C2: 17.9
C[C@]12CC[C@H](Oc3ccccc3)C[C@@H]1CS[C@@H](Cl)C2: 0.0

C12H12N2O3 (±1.1 kJ/mol)

Nc1ccc([C@H]2C(=O)NC(=O)[C@H]2[C@@H]2CO2)cc1: 8.1
Nc1ccc([C@H]2C(=O)NC(=O)[C@H]2[C@H]2CO2)cc1: 4.9
Nc1ccc([C@H]2C(=O)NC(=O)[C@@H]2[C@H]2CO2)cc1: 0.0
Nc1ccc([C@H]2C(=O)NC(=O)[C@@H]2[C@@H]2CO2)cc1: 2.6

C7H15NS (±1.7 kJ/mol)

CCCN(C)/C=C/SC: 104.1
CC[C@H]1CCC[C@@H](S)N1: 0.0
CC(C)(C)[C@H]1CCSN1: 37.1
C=C(C)CSCN(C)C: 112.5
CCC1CCN(S)CC1: 46.1

C6H6F3NS (±2 kJ/mol)

CCc1csc(C(F)(F)F)n1: 13.3
NCc1ccc(C(F)(F)F)s1: 36.0
Nc1cc(CC(F)(F)F)cs1: 7.1
CSc1[nH]ccc1C(F)(F)F: 23.5
CCc1nc(C(F)(F)F)cs1: 0.0
CSc1c[nH]cc1C(F)(F)F: 27.8

C9H13NO3 (±2 kJ/mol)

CC#C[C@H](CNC(C)=O)OC(C)=O: 153.7
C=C[C@H](CCO)OC(=O)CCC#N: 140.3
Cc1cc(C(C)(C)C)c([N+](=O)[O-])o1: 383.1
CC(=O)[C@H]1CCC(=O)[C@H](C(N)=O)C1: 0.0

C6H7F3O3 (±2 kJ/mol)

CO/C=C/C(=O)COC(F)(F)F: 10.1
COCC(=O)/C=C/OC(F)(F)F: 35.5
O=C(/C=C/CO)COC(F)(F)F: 0.0

C7H15NO (±0.8 kJ/mol)

CN[C@H]1CCC[C@H](O)C1: 1.3
CN[C@H]1CCC[C@@H](O)C1: 0.0

C6H10ClP (±0.8 kJ/mol)

CP(C)/C=C\C=C\Cl: 3.3
CP(C)/C=C/C=C\Cl: 4.8
CP(C)/C=C/C=C/Cl: 0.0
CP(C)/C=C\C=C/Cl: 1.8